# Enthalpies of isomers (calculated, gas phase, 298.15 K)

## C11H12O (±0.2 kcal/mol)

isomer,enthalpy above the lowest of these (kcal/mol)
c1ccc([C@H]2C[C@H]2[C@H]2CO2)cc1,1.0
c1ccc([C@H]2C[C@H]2[C@@H]2CO2)cc1,0.4
c1ccc([C@H]2C[C@@H]2[C@@H]2CO2)cc1,0.1
c1ccc([C@H]2C[C@@H]2[C@H]2CO2)cc1,0.0

## C13H14N4O2 (±0.3 kcal/mol)

isomer,enthalpy above the lowest of these (kcal/mol)
N#Cc1ncnc(OC(=O)[C@H]2CC[C@H]3CCC[C@@H]32)n1,8.5
N#Cc1ncnc(OC(=O)[C@H]2CC[C@@H]3CCC[C@H]32)n1,8.2
N#Cc1ncnc(OC(=O)[C@H]2CC[C@H]3CCC[C@H]32)n1,0.0
N#Cc1ncnc(OC(=O)[C@H]2CC[C@@H]3CCC[C@@H]32)n1,0.0

## C8H14O4S (±0.2 kcal/mol)

isomer,enthalpy above the lowest of these (kcal/mol)
C=C[C@H](COC)O/C=C\S(C)(=O)=O,1.5
C=C[C@H](COC)O/C=C/S(C)(=O)=O,0.0

## C9H9BO4 (±0.2 kcal/mol)

isomer,enthalpy above the lowest of these (kcal/mol)
C=C/C=C(\C(=O)B(O)O)c1ccco1,2.4
C=C/C=C(/C(=O)B(O)O)c1ccco1,0.0

## C12H11NOS2 (±0.7 kcal/mol)

isomer,enthalpy above the lowest of these (kcal/mol)
S=C(Cc1cccs1)OCc1ccncc1,25.3
O=C(Cc1cccs1)SCc1ccncc1,12.1
CSc1ccsc1C(=O)Nc1ccccc1,0.0

## C5H6BrNO2 (±0.19 kcal/mol)

isomer,enthalpy above the lowest of these (kcal/mol)
CC(=O)/C=N\C(=O)CBr,2.1
CC(=O)/C=N/C(=O)CBr,0.0

## C6H10O3S (±0.2 kcal/mol)

isomer,enthalpy above the lowest of these (kcal/mol)
O=C1OC[C@H](CCO)[C@@H]1S,0.5
O=C1OC[C@H](CCO)[C@H]1S,0.0

## C6H9BO3 (±0.5 kcal/mol)

isomer,enthalpy above the lowest of these (kcal/mol)
CC#C/C=C/OCB(O)O,38.7
CC#CCO/C=C\B(O)O,38.7
CC#C/C=C\[C@H](O)B(O)O,32.2
C#CCCC(=O)CB(O)O,17.6
CC#CCC(=O)CB(O)O,14.4
CC(=O)CC=C=CB(O)O,12.1
C=C/C=C/[C@H](C=O)B(O)O,10.2
C=C/C=C/C(=O)CB(O)O,0.0